Relaxed molecules: calculated positions (Å); atoms in no particular order

atom x y z
H1 1.49 0.10 -1.65
H2 1.41 -3.26 1.71
H3 1.44 -1.52 -0.03
C4 -0.25 0.56 -0.29
C5 -1.25 -0.47 1.74
H6 1.54 2.08 -3.65
H7 0.99 3.59 -2.94
C8 0.68 -1.50 0.74
C9 0.66 0.72 -1.38
C10 -0.31 -2.46 2.71
C11 0.23 1.84 -2.01
C12 0.69 2.58 -3.21
N13 -1.15 1.52 -0.28
O14 -0.85 2.33 -1.37
H15 -2.03 -1.43 3.48
H16 -1.99 0.32 1.74
H17 -0.32 -3.23 3.47
C18 0.66 -2.48 1.72
C19 -0.27 -0.48 0.74
H20 -0.11 2.65 -3.94
C21 -1.27 -1.45 2.71

Bonds of each atom but hydrogen, with their lengths:
C4: C9 1.43, N13 1.32, C19 1.46
C5: H16 1.08, C19 1.40, C21 1.38
C8: H3 1.08, C18 1.39, C19 1.39
C9: H1 1.07, C4 1.43, C11 1.36
C10: H17 1.08, C18 1.39, C21 1.39
C11: C9 1.36, C12 1.48, O14 1.35
C12: H6 1.08, H7 1.09, C11 1.48, H20 1.09
N13: C4 1.32, O14 1.39
O14: C11 1.35, N13 1.39
C18: H2 1.08, C8 1.39, C10 1.39
C19: C4 1.46, C5 1.40, C8 1.39
C21: C5 1.38, C10 1.39, H15 1.08

Aromatic bonds: C4:C9, C4:N13, C5:C19, C5:C21, C8:C18, C8:C19, C9:C11, C10:C18, C10:C21, C11:O14, N13:O14

SMILES: Cc1cc(-c2ccccc2)no1

Atoms in the order of the SMILES: C12, C11, C9, C4, C19, C8, C18, C10, C21, C5, N13, O14


atom x y z
H1 -2.21 -0.82 -4.14
O2 -1.30 -0.62 -3.90
H3 1.65 0.75 -0.72
H4 2.02 -2.43 3.39
C5 0.63 0.47 -0.94
H6 3.07 -1.01 3.30
H7 -0.36 2.06 1.48
C8 -0.22 0.16 0.29
H9 -2.34 0.83 -1.26
H10 -1.02 -0.53 0.01
H11 1.65 -1.00 4.35
B12 -1.25 0.02 -2.70
C13 2.04 -1.34 3.39
C14 0.57 -0.39 1.38
H15 0.92 0.66 -2.96
O16 -1.94 1.83 0.25
C17 1.23 -0.81 2.30
C18 -0.89 1.46 0.72
C19 0.18 0.43 -2.20
O20 -2.41 0.27 -2.04

Bonds of each atom but hydrogen, with their lengths:
O2: H1 0.96, B12 1.36
C5: H3 1.08, C8 1.53, C19 1.34
C8: C5 1.53, H10 1.09, C14 1.45, C18 1.52
B12: O2 1.36, C19 1.57, O20 1.36
C13: H4 1.09, H6 1.09, H11 1.09, C17 1.46
C14: C8 1.45, C17 1.21
O16: C18 1.21
C17: C13 1.46, C14 1.21
C18: H7 1.10, C8 1.52, O16 1.21
C19: C5 1.34, B12 1.57, H15 1.09
O20: H9 0.96, B12 1.36

Double bonds: C5=C19, O16=C18
Triple bond: C14#C17

SMILES: CC#C[C@@H](C=O)/C=C\B(O)O

Atoms in the order of the SMILES: C13, C17, C14, C8, C18, O16, C5, C19, B12, O20, O2